Computed positions (Å), molecules relaxed and distorted. Atoms in the order of the SMILES, hydrogens last

COC(=O)/C=C/C=C\C=C/C1CCC1:

1.825 eV higher:
atom,x (Å),y (Å),z (Å)
C1,6.769,1.058,0.304
O2,5.813,0.566,-0.461
C3,4.436,0.743,0.105
O4,4.308,1.078,1.192
C5,3.406,0.224,-0.801
C6,2.114,0.278,-0.380
C7,1.038,-0.202,-1.240
C8,-0.208,-0.297,-0.828
C9,-0.755,0.096,0.414
C10,-2.082,0.020,0.768
C11,-3.283,-0.407,0.057
C12,-4.488,0.429,-0.039
C13,-5.309,-0.815,0.047
C14,-4.130,-1.567,0.665
H15,6.847,0.352,1.212
H16,6.699,2.063,0.629
H17,7.678,0.858,-0.323
H18,3.708,-0.087,-1.818
H19,1.844,0.538,0.676
H20,1.257,-0.560,-2.255
H21,-0.944,-0.621,-1.570
H22,-0.085,0.522,1.168
H23,-2.311,0.360,1.918
H24,-2.920,-0.727,-0.906
H25,-4.636,1.106,-0.941
H26,-4.595,1.041,0.851
H27,-5.510,-1.210,-1.011
H28,-6.300,-0.794,0.576
H29,-4.192,-1.474,1.677
H30,-4.014,-2.591,0.337

Relaxed:
atom,x (Å),y (Å),z (Å)
C1,6.774,1.013,0.330
O2,5.678,0.603,-0.493
C3,4.477,0.674,0.109
O4,4.327,1.053,1.246
C5,3.407,0.231,-0.801
C6,2.130,0.211,-0.384
C7,1.031,-0.218,-1.217
C8,-0.268,-0.265,-0.843
C9,-0.791,0.110,0.454
C10,-2.083,0.035,0.823
C11,-3.236,-0.437,0.017
C12,-4.501,0.461,-0.052
C13,-5.360,-0.818,-0.001
C14,-4.146,-1.542,0.618
H15,6.834,0.387,1.216
H16,6.651,2.049,0.637
H17,7.660,0.898,-0.283
H18,3.691,-0.077,-1.797
H19,1.938,0.535,0.631
H20,1.285,-0.530,-2.223
H21,-0.978,-0.616,-1.581
H22,-0.085,0.478,1.187
H23,-2.333,0.347,1.833
H24,-2.942,-0.723,-0.992
H25,-4.600,1.127,-0.906
H26,-4.602,1.039,0.867
H27,-5.571,-1.192,-1.003
H28,-6.285,-0.792,0.571
H29,-4.158,-1.469,1.706
H30,-3.945,-2.571,0.332

N#CNC(=S)N[N+](=O)[O-]:

0.676 eV higher:
atom,x (Å),y (Å),z (Å)
N1,1.740,-0.116,3.082
C2,1.127,0.064,2.134
N3,0.487,0.283,0.945
C4,0.257,-0.767,0.055
S5,0.863,-2.284,0.325
N6,-0.464,-0.443,-1.062
N7,-1.038,0.722,-1.316
O8,-0.910,1.701,-0.690
O9,-1.651,0.788,-2.462
H10,-0.017,1.197,0.781
H11,-0.663,-1.179,-1.669

Relaxed:
atom,x (Å),y (Å),z (Å)
N1,1.771,-0.036,3.105
C2,1.180,0.065,2.114
N3,0.486,0.254,0.978
C4,0.286,-0.765,0.093
S5,0.828,-2.290,0.260
N6,-0.444,-0.434,-1.046
N7,-1.037,0.759,-1.413
O8,-0.919,1.726,-0.674
O9,-1.631,0.724,-2.466
H10,0.092,1.164,0.768
H11,-0.613,-1.168,-1.717

Nc1ccc(C(=O)CCCl)cc1:

9.034 eV higher:
atom,x (Å),y (Å),z (Å)
N1,1.473,3.548,-1.700
C2,0.908,2.247,-1.076
C3,-0.346,2.021,-1.365
C4,-0.889,0.965,-1.026
C5,-0.330,0.053,-0.243
C6,-0.904,-1.231,0.217
O7,-2.149,-1.235,0.125
C8,-0.299,-2.000,1.290
C9,-1.211,-3.413,1.645
Cl10,-0.287,-4.333,2.604
C11,0.779,0.346,0.215
C12,1.523,1.420,-0.237
H13,1.259,4.030,-2.277
H14,2.471,3.508,-1.368
H15,-0.812,2.732,-2.122
H16,-1.995,0.437,-1.257
H17,0.484,-2.439,0.700
H18,0.103,-1.410,2.133
H19,-1.509,-3.594,0.784
H20,-2.127,-3.056,2.277
H21,1.583,-0.151,0.628
H22,2.702,1.653,0.027

Relaxed:
atom,x (Å),y (Å),z (Å)
N1,1.484,3.532,-1.597
C2,0.895,2.362,-1.147
C3,-0.420,2.044,-1.515
C4,-1.024,0.902,-1.027
C5,-0.345,0.045,-0.157
C6,-1.039,-1.170,0.332
O7,-2.175,-1.434,-0.014
C8,-0.299,-2.090,1.284
C9,-1.165,-3.261,1.689
Cl10,-0.271,-4.322,2.815
C11,0.962,0.368,0.213
C12,1.577,1.511,-0.273
H13,1.105,3.908,-2.448
H14,2.489,3.545,-1.581
H15,-0.959,2.702,-2.184
H16,-2.036,0.650,-1.311
H17,0.617,-2.445,0.807
H18,0.011,-1.527,2.167
H19,-1.447,-3.864,0.834
H20,-2.064,-2.935,2.199
H21,1.514,-0.272,0.886
H22,2.588,1.751,0.026

C=C(C)C[C@@H](O)[C@H](O)Cl:

0.591 eV higher:
atom,x (Å),y (Å),z (Å)
C1,1.812,1.241,-1.397
C2,1.389,0.266,-0.591
C3,2.257,-0.307,0.488
C4,-0.053,-0.256,-0.838
C5,-0.804,-0.268,0.539
O6,-0.908,1.088,0.941
C7,-2.209,-0.813,0.308
O8,-2.944,-0.017,-0.530
Cl9,-3.008,-0.939,1.950
H10,2.808,1.653,-1.304
H11,1.171,1.651,-2.165
H12,1.846,-0.090,1.476
H13,3.261,0.109,0.444
H14,2.328,-1.393,0.398
H15,-0.529,0.203,-1.533
H16,0.092,-1.369,-1.037
H17,-0.325,-0.865,1.317
H18,-1.312,1.099,1.815
H19,-2.211,-1.827,-0.079
H20,-2.725,0.896,-0.300

Relaxed:
atom,x (Å),y (Å),z (Å)
C1,1.812,1.241,-1.397
C2,1.389,0.266,-0.591
C3,2.257,-0.307,0.488
C4,0.011,-0.318,-0.743
C5,-0.804,-0.268,0.539
O6,-0.908,1.088,0.941
C7,-2.209,-0.813,0.308
O8,-2.944,-0.017,-0.530
Cl9,-3.008,-0.939,1.950
H10,2.808,1.653,-1.304
H11,1.171,1.651,-2.165
H12,1.846,-0.090,1.476
H13,3.261,0.109,0.444
H14,2.328,-1.393,0.398
H15,-0.529,0.203,-1.533
H16,0.092,-1.369,-1.037
H17,-0.325,-0.865,1.317
H18,-1.312,1.099,1.815
H19,-2.211,-1.827,-0.079
H20,-2.725,0.896,-0.300